Acidities (computed, gas phase, 298.15 K, ±0.5 kcal/mol)

CCN(C)C(=O)CS

{"ion_formed": "CCN(C)C(=O)C[S-]", "atom": "S", "deprotonation_enthalpy_kcal_per_mol": 344.9}
{"ion_formed": "CCN(C)C(=O)[CH-]S", "atom": "C", "deprotonation_enthalpy_kcal_per_mol": 364.7}

CCN(C)C(=O)CSC

{"ion_formed": "CCN(C)C(=O)[CH-]SC", "atom": "C", "deprotonation_enthalpy_kcal_per_mol": 364.6}

CCN(C)C(=O)Cc1cccs1

{"ion_formed": "CCN(C)C(=O)[CH-]c1cccs1", "atom": "C", "deprotonation_enthalpy_kcal_per_mol": 356.3}

CCN(C)C(C)=O

{"ion_formed": "[CH2-]C(=O)N(C)CC", "atom": "C", "deprotonation_enthalpy_kcal_per_mol": 376.6}

CN(C)C(=O)CC(F)(F)F

{"ion_formed": "CN(C)C(=O)[CH-]C(F)(F)F", "atom": "C", "deprotonation_enthalpy_kcal_per_mol": 356.2}

CN(C)C(=O)CC1CC1

{"ion_formed": "CN(C)C(=O)[CH-]C1CC1", "atom": "C", "deprotonation_enthalpy_kcal_per_mol": 372.8}

CN(C)C(=O)CC1CO1

{"ion_formed": "CN(C)C(=O)[CH-]C1CO1", "atom": "C", "deprotonation_enthalpy_kcal_per_mol": 364.9}

CN(C)C(=O)CCC#N

{"ion_formed": "CN(C)C(=O)[CH-]CC#N", "atom": "C", "deprotonation_enthalpy_kcal_per_mol": 362.3}
{"ion_formed": "CN(C)C(=O)C[CH-]C#N", "atom": "C", "deprotonation_enthalpy_kcal_per_mol": 366.6}